Bond lengths and angles (calculated, gas phase, atoms numbered as in the SMILES, hydrogens last):

OC[C@H](O)/C=C/S

bond,length (Å)
O1-C2,1.410
C2-C3,1.516
C3-O4,1.430
C3-C5,1.494
C5=C6,1.335
C6-S7,1.749

angle,value (degrees)
O1-C2-C3,111.4
C2-C3-O4,104.7
C2-C3-C5,112.1
O4-C3-C5,111.3
C3-C5-C6,122.5
C5-C6-S7,127.6

OC/C=C\[C@H](O)Br

bond,length (Å)
O1-C2,1.437
C2-C3,1.501
C3=C4,1.337
C4-C5,1.490
C5-O6,1.360
C5-Br7,2.019

angle,value (degrees)
O1-C2-C3,109.3
C2-C3-C4,127.7
C3-C4-C5,128.4
C4-C5-O6,117.9
C4-C5-Br7,105.3
O6-C5-Br7,111.2